Bond strengths of CN(C)c1cccnc1S(C)(=O)=O, computed (isolated molecules, 298.15 K, ±0.6 kcal/mol)

bond  radicals formed                                   bond dissociation enthalpy (kcal/mol)
C-S   CN(C)c1[c]nccc1 + C[S](=O)=O                      70.7
C-N   methyl radical, [CH3] + C[N]c1cccnc1S(C)(=O)=O    72.0
C-S   CN(C)c1cccnc1[S](=O)=O + methyl radical, [CH3]    72.8
C-H   [CH2]N(C)c1cccnc1S(C)(=O)=O + hydrogen atom, [H]  90.3
C-N   C[N]C + CS(=O)(=O)c1[c]cccn1                      94.6
C-H   [CH2]S(=O)(=O)c1ncccc1N(C)C + hydrogen atom, [H]  104.6
C-H   CN(C)c1cc[c]nc1S(C)(=O)=O + hydrogen atom, [H]    109.3
C-H   CN(C)c1[c]ccnc1S(C)(=O)=O + hydrogen atom, [H]    111.6
C-H   CN(C)c1c[c]cnc1S(C)(=O)=O + hydrogen atom, [H]    112.7